## Enthalpies of homolysis (computed, gas phase, 298.15 K, machine-learned potential, ±0.4 kcal/mol)

### ClCn1cccc1

bond: radicals formed | enthalpy of homolysis (kcal/mol)
- C-H: ClCn1[c]ccc1 + hydrogen atom, [H] | 120.3
- C-H: ClCn1c[c]cc1 + hydrogen atom, [H] | 119.5
- C-H: Cl[CH]n1cccc1 + hydrogen atom, [H] | 94.3
- C-N: [CH2]Cl + C1=C[N]C=C1 | 78.0
- C-Cl: chlorine atom, [Cl] + [CH2]n1cccc1 | 76.7

### Cln1cccc1

- C-H: Cln1[c]ccc1 + hydrogen atom, [H] | 121.5
- C-H: Cln1c[c]cc1 + hydrogen atom, [H] | 119.2
- Cl-N: chlorine atom, [Cl] + C1=C[N]C=C1 | 48.2

### FC(F)(F)On1cccc1

- C-F: fluorine atom, [F] + F[C](F)On1cccc1 | 128.5
- C-H: FC(F)(F)On1[c]ccc1 + hydrogen atom, [H] | 121.9
- C-H: FC(F)(F)On1c[c]cc1 + hydrogen atom, [H] | 119.5
- C-O: F[C](F)F + [O]n1cccc1 | 70.7
- N-O: [O]C(F)(F)F + C1=C[N]C=C1 | 51.5

### FC(F)n1cccc1

- C-H: FC(F)n1[c]ccc1 + hydrogen atom, [H] | 120.7
- C-H: FC(F)n1c[c]cc1 + hydrogen atom, [H] | 119.6
- C-F: fluorine atom, [F] + F[CH]n1cccc1 | 117.2
- C-H: F[C](F)n1cccc1 + hydrogen atom, [H] | 99.7
- C-N: F[CH]F + C1=C[N]C=C1 | 85.0